# Enthalpies of homolysis (computed, gas phase, 298.15 K, ±2 kJ/mol)

## CSCC(N)(O)F

bond: radicals formed, enthalpy of homolysis (kJ/mol)
C-F: CSC[C](N)O + [F] (fluorine atom), 500.9
O-H: CSCC(N)([O])F + [H] (hydrogen atom), 448.8
N-H: CSCC([NH])(O)F + [H] (hydrogen atom), 448.3
C-O: CSC[C](N)F + [OH] (hydroxyl radical), 436.9
C-H: CS[CH]C(N)(O)F + [H] (hydrogen atom), 407.4
C-N: CSC[C](O)F + [NH2] (amino radical), 404.4
C-H: [CH2]SCC(N)(O)F + [H] (hydrogen atom), 399.3
C-C: [CH2]SC + N[C](O)F, 361.5
C-S: C[S] + [CH2]C(N)(O)F, 322.1
C-S: [CH3] (methyl radical) + NC(O)(F)C[S], 312.5

## COC(=O)c1c[nH]c2cc(C(F)(F)F)ccc12

C-H: COC(=O)c1[c][nH]c2cc(C(F)(F)F)ccc12 + [H] (hydrogen atom), 504.0
C-F: COC(=O)c1c[nH]c2cc([C](F)F)ccc12 + [F] (fluorine atom), 500.5
C-C: CO[C]=O + FC(F)(F)c1ccc2[c]c[nH]c2c1, 490.2
C-H: COC(=O)c1c[nH]c2[c]c(C(F)(F)F)ccc12 + [H] (hydrogen atom), 482.0
C-H: COC(=O)c1c[nH]c2cc(C(F)(F)F)c[c]c12 + [H] (hydrogen atom), 481.0
C-H: COC(=O)c1c[nH]c2cc(C(F)(F)F)[c]cc12 + [H] (hydrogen atom), 478.4
C-C: COC(=O)c1c[nH]c2c[c]ccc12 + F[C](F)F, 466.5
C-O: C[O] (methoxy radical) + O=[C]c1c[nH]c2cc(C(F)(F)F)ccc12, 418.6
C-H: [CH2]OC(=O)c1c[nH]c2cc(C(F)(F)F)ccc12 + [H] (hydrogen atom), 415.1
N-H: COC(=O)C1=C[N]c2cc(C(F)(F)F)ccc21 + [H] (hydrogen atom), 402.1
C-O: [CH3] (methyl radical) + [O]C(=O)c1c[nH]c2cc(C(F)(F)F)ccc12, 369.2

## COC(=O)C1CC(C(C)(C)C)CO1

C-H: [CH2]C(C)(C)C1COC(C(=O)OC)C1 + [H] (hydrogen atom), 425.8
C-H: [CH2]OC(=O)C1CC(C(C)(C)C)CO1 + [H] (hydrogen atom), 416.1
C-O: C[O] (methoxy radical) + CC(C)(C)C1COC([C]=O)C1, 415.3
C-H: COC(=O)C1[CH]C(C(C)(C)C)CO1 + [H] (hydrogen atom), 407.2
C-H: COC(=O)C1C[C](C(C)(C)C)CO1 + [H] (hydrogen atom), 400.2
C-H: COC(=O)C1CC(C(C)(C)C)[CH]O1 + [H] (hydrogen atom), 392.9
C-O: [CH3] (methyl radical) + CC(C)(C)C1COC(C([O])=O)C1, 366.5
C-C: CO[C]=O + CC(C)(C)C1C[CH]OC1, 364.5
C-C: COC(=O)C1CC([C](C)C)CO1 + [CH3] (methyl radical), 363.9
C-H: COC(=O)[C]1CC(C(C)(C)C)CO1 + [H] (hydrogen atom), 351.4
C-C: COC(=O)C1C[CH]CO1 + C[C](C)C (tert-butyl radical), 351.0

## COCc1cc(=O)[nH]c(=O)[nH]1

N-H: COCC1=CC(=O)[N]C(=O)N1 + [H] (hydrogen atom), 510.6
C-H: COCc1[c]c(=O)[nH]c(=O)[nH]1 + [H] (hydrogen atom), 500.1
C-C: [CH2]OC + O=c1c[c][nH]c(=O)[nH]1, 431.5
N-H: COCC1=CC(=O)NC(=O)[N]1 + [H] (hydrogen atom), 422.3
C-H: [CH2]OCc1cc(=O)[nH]c(=O)[nH]1 + [H] (hydrogen atom), 409.1
C-O: [CH3] (methyl radical) + [O]Cc1cc(=O)[nH]c(=O)[nH]1, 355.0
C-H: CO[CH]c1cc(=O)[nH]c(=O)[nH]1 + [H] (hydrogen atom), 345.3
C-O: C[O] (methoxy radical) + [CH2]c1cc(=O)[nH]c(=O)[nH]1, 310.0

## C=C(O)CBr

C-H: [CH]=C(O)CBr + [H] (hydrogen atom), 478.3
C-O: C=[C]CBr + [OH] (hydroxyl radical), 448.9
C-C: C=[C]O + [CH2]Br, 421.2
C-H: C=C(O)[CH]Br + [H] (hydrogen atom), 362.0
O-H: C=C([O])CBr + [H] (hydrogen atom), 359.1
C-Br: [CH2]C(=C)O + [Br] (bromine atom), 241.1

## CS(=O)(=O)c1cccc(CCC=O)c1

C-H: CS(=O)(=O)c1[c]ccc(CCC=O)c1 + [H] (hydrogen atom), 479.3
C-H: CS(=O)(=O)c1[c]c(CCC=O)ccc1 + [H] (hydrogen atom), 476.6
C-H: CS(=O)(=O)c1c[c]cc(CCC=O)c1 + [H] (hydrogen atom), 473.0
C-H: CS(=O)(=O)c1cc[c]c(CCC=O)c1 + [H] (hydrogen atom), 471.0
C-H: [CH2]S(=O)(=O)c1cccc(CCC=O)c1 + [H] (hydrogen atom), 436.2
C-C: CS(=O)(=O)c1c[c]ccc1 + [CH2]CC=O, 434.4
C-H: CS(=O)(=O)c1cccc(C[CH]C=O)c1 + [H] (hydrogen atom), 380.6
C-H: CS(=O)(=O)c1cccc(CC[C]=O)c1 + [H] (hydrogen atom), 375.2
C-H: CS(=O)(=O)c1cccc([CH]CC=O)c1 + [H] (hydrogen atom), 372.2
C-C: [CH2]Cc1cccc(S(C)(=O)=O)c1 + [CH]=O (formyl radical), 353.6
C-S: C[S](=O)=O + O=CCCc1c[c]ccc1, 349.8
C-S: [CH3] (methyl radical) + O=CCCc1cccc([S](=O)=O)c1, 299.9
C-C: [CH2]c1cccc(S(C)(=O)=O)c1 + [CH2]C=O, 299.5

## CS(=O)(=O)CC(O)C(F)(F)F

C-F: CS(=O)(=O)CC(O)[C](F)F + [F] (fluorine atom), 534.5
O-H: CS(=O)(=O)CC([O])C(F)(F)F + [H] (hydrogen atom), 459.3
C-H: [CH2]S(=O)(=O)CC(O)C(F)(F)F + [H] (hydrogen atom), 437.5
C-H: CS(=O)(=O)[CH]C(O)C(F)(F)F + [H] (hydrogen atom), 427.8
C-O: CS(=O)(=O)C[CH]C(F)(F)F + [OH] (hydroxyl radical), 398.9
C-H: CS(=O)(=O)C[C](O)C(F)(F)F + [H] (hydrogen atom), 386.9
C-C: CS(=O)(=O)C[CH]O + F[C](F)F, 378.0
C-C: [CH2]S(C)(=O)=O + O[CH]C(F)(F)F, 376.6
C-S: [CH3] (methyl radical) + O=[S](=O)CC(O)C(F)(F)F, 306.6
C-S: C[S](=O)=O + [CH2]C(O)C(F)(F)F, 302.3

## c1ccc(Oc2cnco2)cc1

C-H: [c]1ncoc1Oc1ccccc1 + [H] (hydrogen atom), 503.5
C-H: [c]1ncc(Oc2ccccc2)o1 + [H] (hydrogen atom), 495.0
C-H: [c]1ccccc1Oc1cnco1 + [H] (hydrogen atom), 477.6
C-H: [c]1ccc(Oc2cnco2)cc1 + [H] (hydrogen atom), 475.8
C-H: [c]1cccc(Oc2cnco2)c1 + [H] (hydrogen atom), 472.7
C-O: [O]c1ccccc1 (phenoxy radical) + [c]1cnco1, 366.6
C-O: [c]1ccccc1 (phenyl radical) + [O]c1cnco1, 263.2